Deprotonation enthalpies of COCC=C(C)O, calculated (gas phase, 298.15 K, machine-learned potential, ±1.8 kJ/mol)

ion formed: atom, deprotonation enthalpy (kJ/mol)
COCC=C(C)[O-]: O, 1474